## Calculated reaction energies (gas phase, 298.15 K, from a machine-learned potential, ±2 kJ/mol)

| reaction | ΔH (kJ/mol) |
| --- | --- |
| CN(C)C1NCCCN1 + ClCl ⇌ CN(C)C1NCCC(Cl)N1 + Cl | -134 |
| CN(C)C1NCCCN1 + ClCl ⇌ CN(C)C1NCC(Cl)CN1 + Cl | -133 |
| OCSCBr + OO ⇌ O=S(CO)CBr + O | -212 |
| OCSCBr + Cl ⇌ OCSCCl + Br | 10 |
| OCSCBr + ClCl ⇌ OCSC(Cl)Br + Cl | -98 |
| OCSCBr + N ⇌ NCSCO + Br | 7 |
| OCSCBr ⇌ O=CSCBr + [H][H] | 56 |
| OCSCBr + ClCl ⇌ OC(Cl)SCBr + Cl | -125 |